**Conformers (computed, gas phase, atoms numbered as in the SMILES, hydrogens last, ±0.004 eV)**

**C=CCNC(=O)c1cccc([N+](=O)[O-])c1**

| conformer | shape | energy above the lowest (eV) |
| --- | --- | --- |
| 1 | C1-C2-C3-N4 -120°; C2-C3-N4-C5 -89°; C3-N4-C5-O6 -5°; N4-C5-C7-C8 -161°; C10-C11-N12-O13 0° | 0.000 |
| 2 | C1-C2-C3-N4 6°; C2-C3-N4-C5 -100°; C3-N4-C5-O6 -4°; N4-C5-C7-C8 -164°; C10-C11-N12-O13 0° | 0.009 |
| 3 | C1-C2-C3-N4 -121°; C2-C3-N4-C5 -90°; C3-N4-C5-O6 -6°; N4-C5-C7-C8 161°; C10-C11-N12-O13 -180° | 0.015 |
| 4 | C1-C2-C3-N4 7°; C2-C3-N4-C5 -108°; C3-N4-C5-O6 -4°; N4-C5-C7-C8 160°; C10-C11-N12-O13 1° | 0.015 |
| 5 | C1-C2-C3-N4 120°; C2-C3-N4-C5 88°; C3-N4-C5-O6 6°; N4-C5-C7-C8 -23°; C10-C11-N12-O13 -1° | 0.036 |

**C=Cc1cccc(C(=O)NCBr)c1**

| conformer | shape | energy above the lowest (eV) |
| --- | --- | --- |
| 1 | C1-C2-C3-C4 -10°; C6-C7-C8-O9 -22°; C7-C8-N10-C11 -173°; C8-N10-C11-Br12 85° | 0.000 |
| 2 | C1-C2-C3-C4 -174°; C6-C7-C8-O9 -154°; C7-C8-N10-C11 -170°; C8-N10-C11-Br12 91° | 0.006 |
| 3 | C1-C2-C3-C4 3°; C6-C7-C8-O9 -155°; C7-C8-N10-C11 -172°; C8-N10-C11-Br12 92° | 0.007 |
| 4 | C1-C2-C3-C4 176°; C6-C7-C8-O9 26°; C7-C8-N10-C11 -170°; C8-N10-C11-Br12 90° | 0.012 |
| 5 | C1-C2-C3-C4 -170°; C6-C7-C8-O9 -41°; C7-C8-N10-C11 -8°; C8-N10-C11-Br12 106° | 0.120 |

**C=Cc1cccc(C(=O)NCC(F)(F)F)c1**

| conformer | shape | energy above the lowest (eV) |
| --- | --- | --- |
| 1 | C1-C2-C3-C4 180°; C6-C7-C8-O9 -155°; C7-C8-N10-C11 -178°; C8-N10-C11-C12 112°; N10-C11-C12-F13 178° | 0.000 |
| 2 | C1-C2-C3-C4 -5°; C6-C7-C8-O9 -155°; C7-C8-N10-C11 -178°; C8-N10-C11-C12 111°; N10-C11-C12-F13 179° | 0.001 |
| 3 | C1-C2-C3-C4 -180°; C6-C7-C8-O9 -158°; C7-C8-N10-C11 175°; C8-N10-C11-C12 -102°; N10-C11-C12-F13 -60° | 0.003 |
| 4 | C1-C2-C3-C4 -2°; C6-C7-C8-O9 157°; C7-C8-N10-C11 -176°; C8-N10-C11-C12 102°; N10-C11-C12-F13 178° | 0.004 |
| 5 | C1-C2-C3-C4 -169°; C6-C7-C8-O9 25°; C7-C8-N10-C11 175°; C8-N10-C11-C12 -100°; N10-C11-C12-F13 -60° | 0.009 |

**C=Cc1cccc(C(=O)NCC)c1**

| conformer | shape | energy above the lowest (eV) |
| --- | --- | --- |
| 1 | C1-C2-C3-C4 178°; C6-C7-C8-O9 -157°; C7-C8-N10-C11 176°; C8-N10-C11-C12 -79° | 0.000 |
| 2 | C1-C2-C3-C4 -9°; C6-C7-C8-O9 -156°; C7-C8-N10-C11 175°; C8-N10-C11-C12 -80° | 0.002 |
| 3 | C1-C2-C3-C4 168°; C6-C7-C8-O9 -26°; C7-C8-N10-C11 -175°; C8-N10-C11-C12 78° | 0.006 |
| 4 | C1-C2-C3-C4 -7°; C6-C7-C8-O9 -155°; C7-C8-N10-C11 179°; C8-N10-C11-C12 82° | 0.009 |

**C=Cc1cccc(C(=O)NCC=O)c1**

| conformer | shape | energy above the lowest (eV) |
| --- | --- | --- |
| 1 | C1-C2-C3-C4 -2°; C6-C7-C8-O9 163°; C7-C8-N10-C11 -176°; C8-N10-C11-C12 170°; N10-C11-C12-O13 -1° | 0.000 |
| 2 | C1-C2-C3-C4 -167°; C6-C7-C8-O9 -16°; C7-C8-N10-C11 -177°; C8-N10-C11-C12 172°; N10-C11-C12-O13 -1° | 0.003 |
| 3 | C1-C2-C3-C4 7°; C6-C7-C8-O9 18°; C7-C8-N10-C11 176°; C8-N10-C11-C12 -170°; N10-C11-C12-O13 2° | 0.004 |

**C=Cc1cccc(C(=O)NCCC)c1**

| conformer | shape | energy above the lowest (eV) |
| --- | --- | --- |
| 1 | C1-C2-C3-C4 4°; C6-C7-C8-O9 156°; C7-C8-N10-C11 -177°; C8-N10-C11-C12 81°; N10-C11-C12-C13 -178° | 0.000 |
| 2 | C1-C2-C3-C4 179°; C6-C7-C8-O9 -156°; C7-C8-N10-C11 177°; C8-N10-C11-C12 -78°; N10-C11-C12-C13 -62° | 0.001 |
| 3 | C1-C2-C3-C4 173°; C6-C7-C8-O9 24°; C7-C8-N10-C11 177°; C8-N10-C11-C12 -81°; N10-C11-C12-C13 178° | 0.006 |
| 4 | C1-C2-C3-C4 -4°; C6-C7-C8-O9 -157°; C7-C8-N10-C11 180°; C8-N10-C11-C12 82°; N10-C11-C12-C13 -177° | 0.007 |
| 5 | C1-C2-C3-C4 -169°; C6-C7-C8-O9 27°; C7-C8-N10-C11 179°; C8-N10-C11-C12 84°; N10-C11-C12-C13 63° | 0.009 |